Conformers, calculated (isolated molecules, atoms numbered as in the SMILES, hydrogens last, ±0.1 kcal/mol):

**COC(=O)c1cc(CF)[nH]n1**

| conformer | shape | energy above the lowest (kcal/mol) |
| --- | --- | --- |
| 1 | C1-O2-C3-O4 -1°; O2-C3-C5-C6 179°; C6-C7-C8-F9 147° | 0.00 |
| 2 | C1-O2-C3-O4 -1°; O2-C3-C5-C6 -2°; C6-C7-C8-F9 -130° | 0.83 |
| 3 | C1-O2-C3-O4 0°; O2-C3-C5-C6 -180°; C6-C7-C8-F9 1° | 2.39 |
| 4 | C1-O2-C3-O4 0°; O2-C3-C5-C6 -1°; C6-C7-C8-F9 1° | 3.03 |

**NC(=O)c1cscc1S**

| conformer | shape | energy above the lowest (kcal/mol) |
| --- | --- | --- |
| 1 | H10-N1-C2-O3 -160°; N1-C2-C4-C5 28°; C7-C8-S9-H14 161° | 0.00 |
| 2 | H10-N1-C2-O3 -172°; N1-C2-C4-C5 -171°; C7-C8-S9-H14 -111° | 0.41 |
| 3 | H10-N1-C2-O3 157°; N1-C2-C4-C5 -21°; C7-C8-S9-H14 12° | 1.84 |

**NCC/C(Cl)=N/O**

| conformer | shape | energy above the lowest (kcal/mol) |
| --- | --- | --- |
| 1 | H8-N1-C2-C3 -56°; N1-C2-C3-C4 -61°; C2-C3-C4-Cl5 -65°; C4-N6-O7-H14 -179° | 0.00 |
| 2 | H8-N1-C2-C3 62°; N1-C2-C3-C4 -65°; C2-C3-C4-Cl5 -65°; C4-N6-O7-H14 -179° | 0.34 |
| 3 | H8-N1-C2-C3 176°; N1-C2-C3-C4 -57°; C2-C3-C4-Cl5 -60°; C4-N6-O7-H14 179° | 0.82 |
| 4 | H8-N1-C2-C3 -61°; N1-C2-C3-C4 179°; C2-C3-C4-Cl5 -69°; C4-N6-O7-H14 -180° | 0.87 |
| 5 | H8-N1-C2-C3 173°; N1-C2-C3-C4 177°; C2-C3-C4-Cl5 -69°; C4-N6-O7-H14 -180° | 1.01 |

**NCC/C(Cl)=N\O**

| conformer | shape | energy above the lowest (kcal/mol) |
| --- | --- | --- |
| 1 | H8-N1-C2-C3 64°; N1-C2-C3-C4 -59°; C2-C3-C4-Cl5 -73°; C4-N6-O7-H14 177° | 0.00 |
| 2 | H8-N1-C2-C3 -60°; N1-C2-C3-C4 180°; C2-C3-C4-Cl5 -86°; C4-N6-O7-H14 179° | 0.74 |
| 3 | H8-N1-C2-C3 61°; N1-C2-C3-C4 56°; C2-C3-C4-Cl5 69°; C4-N6-O7-H14 179° | 0.76 |
| 4 | H8-N1-C2-C3 54°; N1-C2-C3-C4 61°; C2-C3-C4-Cl5 -99°; C4-N6-O7-H14 178° | 0.85 |
| 5 | H8-N1-C2-C3 72°; N1-C2-C3-C4 -178°; C2-C3-C4-Cl5 88°; C4-N6-O7-H14 -178° | 1.03 |

**Cc1cccc(Cl)c1C=O**

| conformer | shape | energy above the lowest (kcal/mol) |
| --- | --- | --- |
| 1 | C6-C8-C9-O10 179° | 0.00 |
| 2 | C6-C8-C9-O10 28° | 3.48 |

**C[C@H](C(N)=O)[C@]1(NN)C[C@H](O)CO1**

| conformer | shape | energy above the lowest (kcal/mol) |
| --- | --- | --- |
| 1 | C1-C2-C3-N4 125°; C2-C3-N4-H18 20°; C1-C2-C6-N7 51°; C2-C6-N7-N8 164°; C6-N7-N8-H21 85°; hydrogen bond N7-H···O5 2.16 Å | 0.00 |
| 2 | C1-C2-C3-N4 145°; C2-C3-N4-H18 173°; C1-C2-C6-N7 180°; C2-C6-N7-N8 50°; C6-N7-N8-H21 47° | 0.88 |
| 3 | C1-C2-C3-N4 -60°; C2-C3-N4-H18 -175°; C1-C2-C6-N7 -58°; C2-C6-N7-N8 178°; C6-N7-N8-H21 -83°; hydrogen bond N4-H···O13 2.15 Å | 1.63 |
| 4 | C1-C2-C3-N4 77°; C2-C3-N4-H18 19°; C1-C2-C6-N7 177°; C2-C6-N7-N8 46°; C6-N7-N8-H21 173°; hydrogen bond N7-H···O5 2.28 Å | 2.47 |
| 5 | C1-C2-C3-N4 -69°; C2-C3-N4-H18 14°; C1-C2-C6-N7 -60°; C2-C6-N7-N8 -72°; C6-N7-N8-H21 89° | 3.20 |